**Conformers, calculated (gas phase, atoms numbered as in the SMILES, hydrogens last, ±0.4 kJ/mol)**

C=C/C=C(/C(=O)F)P(C)C

conformer: shape | relative energy (kJ/mol)
1: C1-C2-C3-C4 180°; C3-C4-C5-O6 180°; C3-C4-P8-C9 -128° | 0.00
2: C1-C2-C3-C4 180°; C3-C4-C5-O6 0°; C3-C4-P8-C9 129° | 6.31
3: C1-C2-C3-C4 -178°; C3-C4-C5-O6 15°; C3-C4-P8-C9 -135° | 6.52
4: C1-C2-C3-C4 -175°; C3-C4-C5-O6 -36°; C3-C4-P8-C9 69° | 16.49
5: C1-C2-C3-C4 -40°; C3-C4-C5-O6 -162°; C3-C4-P8-C9 -141° | 21.74

C=C/C=C(\C(=O)F)P(C)C

1: C1-C2-C3-C4 -179°; C3-C4-C5-O6 148°; C3-C4-P8-C9 142° | 0.00
2: C1-C2-C3-C4 180°; C3-C4-C5-O6 23°; C3-C4-P8-C9 -21° | 0.58
3: C1-C2-C3-C4 -179°; C3-C4-C5-O6 162°; C3-C4-P8-C9 123° | 2.77
4: C1-C2-C3-C4 -180°; C3-C4-C5-O6 -3°; C3-C4-P8-C9 -51° | 14.40

C=C/C=C(/C(=O)F)c1ccc(C(F)(F)F)cc1

1: C1-C2-C3-C4 177°; C3-C4-C5-O6 -177°; C3-C4-C8-C9 -54°; C10-C11-C12-F13 -42° | 0.00
2: C1-C2-C3-C4 -180°; C3-C4-C5-O6 0°; C3-C4-C8-C9 -90°; C10-C11-C12-F13 -151° | 5.59
3: C1-C2-C3-C4 34°; C3-C4-C5-O6 177°; C3-C4-C8-C9 -124°; C10-C11-C12-F13 -149° | 17.23
4: C1-C2-C3-C4 -33°; C3-C4-C5-O6 -178°; C3-C4-C8-C9 123°; C10-C11-C12-F13 -125° | 17.30

C=C/C=C(/C(=O)F)c1ccco1

1: C1-C2-C3-C4 -180°; C3-C4-C5-O6 -180°; C3-C4-C8-C9 -180° | 0.00
2: C1-C2-C3-C4 -179°; C3-C4-C5-O6 1°; C3-C4-C8-C9 -155° | 5.88
3: C1-C2-C3-C4 -33°; C3-C4-C5-O6 -173°; C3-C4-C8-C9 145° | 22.13
4: C1-C2-C3-C4 -31°; C3-C4-C5-O6 -1°; C3-C4-C8-C9 -75° | 26.98

19
C=C/C=C(/C(=O)F)c1ccco1 conformer 1, 0.00 kJ/mol
C 0.981 3.086 1.280
C 0.633 1.971 0.619
C 0.213 0.793 1.346
C -0.173 -0.421 0.870
C -0.555 -1.457 1.856
O -0.915 -2.569 1.653
F -0.463 -1.023 3.133
C -0.257 -0.833 -0.522
C -0.626 -2.001 -1.130
C -0.500 -1.785 -2.535
C -0.067 -0.512 -2.684
O 0.088 0.086 -1.474
H 1.297 3.974 0.754
H 0.955 3.126 2.361
H 0.665 1.946 -0.458
H 0.209 0.903 2.421
H -0.946 -2.894 -0.629
H -0.707 -2.486 -3.323
H 0.170 0.096 -3.538

19
C=C/C=C(/C(=O)F)c1ccco1 conformer 2, 5.88 kJ/mol
C -2.441 -1.680 -1.782
C -1.442 -1.176 -1.041
C -1.366 0.243 -0.776
C -0.426 0.922 -0.070
C -0.703 2.372 0.073
O -1.643 2.973 -0.331
F 0.262 3.027 0.749
C 0.781 0.357 0.515
C 1.587 0.720 1.556
C 2.611 -0.270 1.643
C 2.362 -1.158 0.652
O 1.254 -0.798 -0.045
H -2.519 -2.739 -1.974
H -3.196 -1.035 -2.212
H -0.691 -1.828 -0.627
H -2.176 0.844 -1.170
H 1.466 1.584 2.180
H 3.425 -0.308 2.345
H 2.855 -2.051 0.316

19
C=C/C=C(/C(=O)F)c1ccco1 conformer 3, 22.13 kJ/mol
C -2.045 -1.026 -0.967
C -2.346 0.103 -0.316
C -1.439 1.227 -0.107
C -0.097 1.211 0.070
C 0.645 2.490 0.049
O 1.820 2.646 0.073
F -0.168 3.566 -0.031
C 0.724 0.023 0.278
C 1.990 -0.312 -0.099
C 2.220 -1.632 0.394
C 1.086 -1.991 1.046
O 0.166 -0.996 0.993
H -2.800 -1.778 -1.138
H -1.053 -1.215 -1.354
H -3.366 0.262 0.011
H -1.905 2.203 -0.129
H 2.667 0.314 -0.651
H 3.109 -2.226 0.287
H 0.793 -2.869 1.591

19
C=C/C=C(/C(=O)F)c1ccco1 conformer 4, 26.98 kJ/mol
C 1.889 -1.427 -0.314
C 0.808 -2.185 -0.097
C -0.571 -1.794 -0.371
C -1.099 -0.555 -0.321
C -2.526 -0.425 -0.701
O -3.267 -1.277 -1.060
F -2.951 0.847 -0.595
C -0.364 0.639 0.111
C 0.020 1.090 1.331
C 0.741 2.305 1.100
C 0.733 2.497 -0.240
O 0.062 1.492 -0.865
H 2.876 -1.814 -0.108
H 1.819 -0.427 -0.719
H 0.942 -3.198 0.259
H -1.258 -2.589 -0.635
H -0.181 0.611 2.272
H 1.196 2.947 1.833
H 1.132 3.262 -0.880

C=C/C=C(\C(=O)F)c1ccco1

1: C1-C2-C3-C4 -180°; C3-C4-C5-O6 179°; C3-C4-C8-C9 -180° | 0.00
2: C1-C2-C3-C4 180°; C3-C4-C5-O6 25°; C3-C4-C8-C9 36° | 8.49
3: C1-C2-C3-C4 -42°; C3-C4-C5-O6 -58°; C3-C4-C8-C9 178° | 24.17
4: C1-C2-C3-C4 39°; C3-C4-C5-O6 -130°; C3-C4-C8-C9 29° | 29.52

19
C=C/C=C(\C(=O)F)c1ccco1 conformer 1, 0.00 kJ/mol
C 3.074 -1.385 1.465
C 2.430 -0.272 1.079
C 1.101 -0.362 0.516
C 0.256 0.598 0.052
C 0.550 2.044 0.023
O -0.147 2.915 -0.380
F 1.763 2.354 0.525
C -1.050 0.220 -0.473
C -2.102 0.908 -1.004
C -3.097 -0.064 -1.330
C -2.582 -1.265 -0.977
O -1.338 -1.116 -0.453
H 2.618 -2.361 1.364
H 4.067 -1.339 1.886
H 2.907 0.687 1.190
H 0.715 -1.373 0.455
H -2.152 1.971 -1.142
H -4.063 0.113 -1.769
H -2.950 -2.272 -1.028

19
C=C/C=C(\C(=O)F)c1ccco1 conformer 2, 8.49 kJ/mol
C -2.368 0.449 2.796
C -1.399 -0.287 2.233
C -0.843 0.077 0.948
C 0.136 -0.552 0.256
C 0.744 -1.804 0.764
O 0.272 -2.612 1.493
F 2.000 -1.961 0.308
C 0.653 0.028 -0.976
C 0.880 1.314 -1.361
C 1.351 1.253 -2.708
C 1.378 -0.063 -3.035
O 0.956 -0.825 -1.994
H -2.787 0.184 3.755
H -2.760 1.330 2.305
H -1.026 -1.171 2.727
H -1.247 0.977 0.497
H 0.754 2.189 -0.748
H 1.643 2.072 -3.340
H 1.663 -0.598 -3.921

19
C=C/C=C(\C(=O)F)c1ccco1 conformer 3, 24.17 kJ/mol
C 0.169 2.189 2.575
C -0.457 2.332 1.404
C -0.685 1.252 0.448
C 0.198 0.295 0.101
C 1.608 0.333 0.574
O 2.415 1.181 0.419
F 1.936 -0.808 1.229
C -0.130 -0.797 -0.794
C 0.602 -1.832 -1.295
C -0.274 -2.562 -2.156
C -1.464 -1.918 -2.112
O -1.399 -0.839 -1.287
H 0.547 1.230 2.904
H 0.303 3.029 3.240
H -0.876 3.296 1.143
H -1.662 1.205 -0.018
H 1.630 -2.051 -1.067
H -0.046 -3.446 -2.725
H -2.415 -2.090 -2.582

19
C=C/C=C(\C(=O)F)c1ccco1 conformer 4, 29.52 kJ/mol
C 0.115 -1.229 -3.102
C 0.584 -1.784 -1.980
C 0.653 -1.102 -0.692
C -0.266 -0.260 -0.180
C -1.584 -0.010 -0.831
O -2.065 1.043 -1.076
F -2.248 -1.147 -1.100
C -0.001 0.521 1.017
C 1.142 1.020 1.564
C 0.754 1.668 2.776
C -0.590 1.519 2.868
O -1.070 0.823 1.807
H -0.237 -0.206 -3.126
H 0.089 -1.784 -4.028
H 0.987 -2.789 -2.013
H 1.546 -1.266 -0.100
H 2.127 0.959 1.137
H 1.387 2.185 3.474
H -1.321 1.839 3.587

C=C/C=C(\C(=O)N(C)C)c1ccc(OC)cc1

1: C1-C2-C3-C4 178°; C3-C4-C5-O6 79°; C4-C5-N7-C8 -175°; C3-C4-C10-C11 28°; C12-C13-O14-C15 179° | 0.00
2: C1-C2-C3-C4 178°; C3-C4-C5-O6 83°; C4-C5-N7-C8 -177°; C3-C4-C10-C11 27°; C12-C13-O14-C15 -180° | 0.05
3: C1-C2-C3-C4 -178°; C3-C4-C5-O6 -89°; C4-C5-N7-C8 178°; C3-C4-C10-C11 -28°; C12-C13-O14-C15 -180° | 0.14
4: C1-C2-C3-C4 -178°; C3-C4-C5-O6 -81°; C4-C5-N7-C8 1°; C3-C4-C10-C11 -28°; C12-C13-O14-C15 1° | 0.81
5: C1-C2-C3-C4 -178°; C3-C4-C5-O6 -97°; C4-C5-N7-C8 -176°; C3-C4-C10-C11 -164°; C12-C13-O14-C15 -179° | 3.96